# Reaction enthalpies from bond strengths, computed (gas phase, 298.15 K, bond dissociation enthalpies in kJ/mol, ±2 kJ/mol)

C=CC1CC(N(C)C)C(=O)O1 + CCl (chloromethane) → CN(C)C (trimethylamine) + C=CC1CC(Cl)C(=O)O1; broken N-C in C=CC1CC(N(C)C)C(=O)O1 306.8, C-Cl in CCl (chloromethane) 349.7; formed N-C in CN(C)C (trimethylamine) 329.9, C-Cl in C=CC1CC(Cl)C(=O)O1 318.5; ΔH 656.5 - 648.4 = 8.1 kJ/mol

O=CCCCF + F (hydrogen fluoride) → FCCCF + C=O (formaldehyde); broken C-C in O=CCCCF 353.2, F-H in F (hydrogen fluoride) 570.3; formed C-F in FCCCF 474.2, C-H in C=O (formaldehyde) 368.5; ΔH 923.5 - 842.7 = 80.8 kJ/mol